Relaxed molecules: calculated positions (Å); atoms in the order of the SMILES, hydrogens last

atom	x (Å)	y (Å)	z (Å)
F1	4.037	4.176	-1.087
C2	3.248	3.093	-1.005
C3	2.838	2.659	0.240
C4	2.023	1.532	0.311
C5	1.626	0.862	-0.843
C6	0.702	-0.315	-0.731
Cl7	1.462	-1.778	-1.477
C8	-0.656	-0.067	-1.369
C9	-1.669	-1.189	-1.127
C10	-1.916	-1.426	0.338
C11	-1.312	-2.494	1.001
C12	-1.500	-2.681	2.368
C13	-2.295	-1.799	3.091
C14	-2.905	-0.732	2.438
C15	-2.714	-0.549	1.073
C16	2.065	1.327	-2.083
C17	2.880	2.446	-2.173
H18	3.155	3.187	1.127
H19	1.695	1.173	1.276
H20	0.575	-0.577	0.317
H21	-1.037	0.865	-0.944
H22	-0.523	0.095	-2.440
H23	-2.605	-0.917	-1.619
H24	-1.313	-2.106	-1.596
H25	-0.688	-3.180	0.443
H26	-1.025	-3.515	2.865
H27	-2.442	-1.942	4.151
H28	-3.530	-0.045	2.991
H29	-3.195	0.281	0.570
H30	1.785	0.798	-2.984
H31	3.234	2.817	-3.123

Bonds of each atom but hydrogen, with their lengths:
F1: C2 1.342
C2: F1 1.342, C3 1.381, C17 1.385
C3: C2 1.381, C4 1.393, H18 1.080
C4: C3 1.393, C5 1.392, H19 1.081
C5: C4 1.392, C6 1.501, C16 1.395
C6: C5 1.501, Cl7 1.810, C8 1.521, H20 1.088
Cl7: C6 1.810
C8: C6 1.521, C9 1.531, H21 1.093, H22 1.091
C9: C8 1.531, C10 1.504, H23 1.092, H24 1.090
C10: C9 1.504, C11 1.395, C15 1.395
C11: C10 1.395, C12 1.392, H25 1.082
C12: C11 1.392, C13 1.390, H26 1.081
C13: C12 1.390, C14 1.392, H27 1.080
C14: C13 1.392, C15 1.390, H28 1.081
C15: C10 1.395, C14 1.390, H29 1.083
C16: C5 1.395, C17 1.387, H30 1.082
C17: C2 1.385, C16 1.387, H31 1.080

Aromatic bonds: C2:C3, C2:C17, C3:C4, C4:C5, C5:C16, C10:C11, C10:C15, C11:C12, C12:C13, C13:C14, C14:C15, C16:C17

SMILES: Fc1ccc([C@H](Cl)CCc2ccccc2)cc1

atom	x (Å)	y (Å)	z (Å)
C1	1.352	1.227	1.234
C2	0.876	-0.076	1.832
O3	1.313	-0.483	2.887
C4	-0.185	-0.855	1.082
C5	-1.484	-0.032	0.951
O6	-1.446	0.558	-0.333
C7	-0.933	-0.459	-1.202
C8	-0.529	0.118	-2.510
N9	0.599	0.764	-2.574
N10	1.608	1.288	-2.600
C11	0.184	-1.132	-0.389
H12	0.560	1.733	0.684
H13	1.745	1.859	2.025
H14	2.160	1.023	0.529
H15	-0.358	-1.769	1.643
H16	-1.577	0.765	1.686
H17	-2.350	-0.696	1.041
H18	-1.732	-1.183	-1.395
H19	-1.191	0.245	-3.348
H20	1.152	-0.701	-0.640
H21	0.237	-2.197	-0.602

Bonds of each atom but hydrogen, with their lengths:
C1: C2 1.511, H12 1.089, H13 1.086, H14 1.092
C2: C1 1.511, O3 1.212, C4 1.515
O3: C2 1.212
C4: C2 1.515, C5 1.543, C11 1.542, H15 1.086
C5: C4 1.543, O6 1.414, H16 1.088, H17 1.095
O6: C5 1.414, C7 1.433
C7: O6 1.433, C8 1.486, C11 1.537, H18 1.095
C8: C7 1.486, N9 1.301, H19 1.075
N9: C8 1.301, N10 1.137
N10: N9 1.137
C11: C4 1.542, C7 1.537, H20 1.089, H21 1.087

Double bonds: C2=O3, C8=N9, N9=N10

SMILES: CC(=O)[C@H]1CO[C@@H](C=[N+]=[N-])C1

atom	x (Å)	y (Å)	z (Å)
C1	-2.700	2.257	1.905
S2	-1.256	1.311	2.386
O3	-0.162	2.308	2.598
C4	-0.838	0.665	0.705
O5	-0.376	1.767	-0.022
C6	0.194	-0.437	0.849
Si7	0.904	-1.034	-0.797
C8	1.688	-2.703	-0.495
C9	-0.488	-1.198	-2.032
C10	2.194	0.155	-1.427
H11	-2.437	2.881	1.054
H12	-2.978	2.868	2.759
H13	-3.509	1.570	1.658
H14	-1.759	0.305	0.244
H15	0.137	2.295	0.618
H16	-0.262	-1.284	1.372
H17	1.012	-0.077	1.483
H18	2.474	-2.636	0.259
H19	2.141	-3.089	-1.410
H20	0.957	-3.435	-0.151
H21	-0.117	-1.593	-2.978
H22	-1.264	-1.877	-1.673
H23	-0.949	-0.230	-2.235
H24	2.980	0.306	-0.684
H25	2.664	-0.226	-2.335
H26	1.749	1.124	-1.649

Bonds of each atom but hydrogen, with their lengths:
C1: S2 1.792, H11 1.088, H12 1.086, H13 1.090
S2: C1 1.792, O3 1.495, C4 1.849
O3: S2 1.495
C4: S2 1.849, O5 1.399, C6 1.517, H14 1.091
O5: C4 1.399, H15 0.975
C6: C4 1.517, Si7 1.889, H16 1.095, H17 1.096
Si7: C6 1.889, C8 1.869, C9 1.868, C10 1.864
C8: Si7 1.869, H18 1.091, H19 1.092, H20 1.090
C9: Si7 1.868, H21 1.090, H22 1.092, H23 1.091
C10: Si7 1.864, H24 1.092, H25 1.091, H26 1.089

Double bond: S2=O3

SMILES: C[S@](=O)[C@@H](O)C[Si](C)(C)C

atom	x (Å)	y (Å)	z (Å)
C1	-2.040	-0.930	-1.354
C2	-1.565	-0.131	-0.398
C3	-2.362	1.008	0.166
C4	-0.188	-0.341	0.169
C5	0.767	0.786	-0.178
Cl6	1.250	0.776	-1.888
S7	2.282	0.818	0.854
C8	2.885	-0.836	0.502
O9	1.786	0.799	2.250
H10	-1.448	-1.744	-1.751
H11	-3.032	-0.788	-1.761
H12	-3.359	1.035	-0.266
H13	-1.885	1.969	-0.035
H14	-2.453	0.916	1.249
H15	0.222	-1.282	-0.195
H16	-0.230	-0.379	1.262
H17	0.325	1.760	0.020
H18	3.839	-0.916	1.015
H19	3.022	-0.961	-0.570
H20	2.184	-1.561	0.909

Bonds of each atom but hydrogen, with their lengths:
C1: C2 1.333, H10 1.082, H11 1.082
C2: C1 1.333, C3 1.500, C4 1.504
C3: C2 1.500, H12 1.087, H13 1.092, H14 1.091
C4: C2 1.504, C5 1.517, H15 1.089, H16 1.094
C5: C4 1.517, Cl6 1.777, S7 1.833, H17 1.088
Cl6: C5 1.777
S7: C5 1.833, C8 1.795, O9 1.482
C8: S7 1.795, H18 1.086, H19 1.088, H20 1.088
O9: S7 1.482

Double bonds: C1=C2, S7=O9

SMILES: C=C(C)C[C@H](Cl)[S@](C)=O